Distorted molecules: calculated positions (Å) and forces (kcal/mol/Å, ±0.2); atoms in the order of the SMILES, hydrogens last

C[Si](C)(C)[C@@H]1CC[C@@H](C(F)F)C1

Energy above the relaxed shape: 157.5 kcal/mol

atom	x (Å)	y (Å)	z (Å)	Fx (kcal/mol/Å)	Fy (kcal/mol/Å)	Fz (kcal/mol/Å)
C1	-2.652	1.457	1.198	-38.6	-72.6	19.4
Si2	-1.161	1.378	0.027	3.8	37.7	92.0
C3	0.129	2.675	0.854	155.1	-317.8	-97.5
C4	-1.804	1.934	-1.521	77.6	-132.0	-117.6
C5	-0.388	-0.274	-0.042	-30.4	-90.7	56.8
C6	0.170	-0.963	1.330	-26.4	0.4	-55.2
C7	1.062	-2.120	1.025	-109.7	24.3	-178.6
C8	1.779	-1.363	-0.303	52.9	-107.0	67.1
C9	2.276	-2.626	-1.158	-44.9	119.7	-42.5
F10	3.169	-3.304	-0.500	-1.1	-35.1	11.2
F11	3.072	-1.962	-2.202	-34.4	-38.1	14.4
C12	0.804	-0.396	-0.931	-70.0	-184.4	-21.4
H13	-2.393	1.078	2.260	-7.5	15.9	-35.2
H14	-3.494	0.628	0.827	45.5	47.2	18.6
H15	-3.203	2.405	1.306	10.3	-5.8	-5.2
H16	0.967	2.674	-0.061	-31.7	-3.1	62.1
H17	0.460	2.335	1.767	18.5	-3.1	42.8
H18	-0.279	3.417	0.685	-159.3	307.3	-35.0
H19	-0.811	1.913	-2.302	-51.5	0.2	43.2
H20	-2.129	2.845	-1.696	-47.5	97.5	-8.8
H21	-2.441	1.093	-2.074	21.4	43.9	31.2
H22	-1.218	-1.102	-0.249	33.5	40.0	-7.8
H23	0.743	-0.348	1.877	45.6	67.7	43.4
H24	-0.597	-1.248	1.932	-58.5	-14.6	39.7
H25	1.674	-2.404	1.757	55.5	-31.4	60.1
H26	0.328	-2.973	0.528	48.2	34.8	36.4
H27	2.722	-1.030	0.261	-26.4	10.6	-36.1
H28	1.253	-3.134	-1.603	73.4	9.5	17.8
H29	0.450	-0.879	-1.907	18.1	24.0	20.8
H30	1.215	0.438	-1.067	78.5	155.2	-36.3

Bond to hydrogen, length, relaxed length, force on H away from its neighbour:
C1–H13 1.157 1.091 -39.2
C1–H14 1.238 1.091 -68.1
C1–H15 1.102 1.091 -10.7
C3–H16 1.241 1.090 -67.2
C3–H17 1.029 1.091 45.0
C3–H18 0.863 1.091 346.2
C4–H19 1.264 1.092 -67.2
C4–H20 0.983 1.091 107.6
C4–H21 1.191 1.091 -56.9
C5–H22 1.191 1.097 -49.8
C6–H23 1.003 1.093 91.2
C6–H24 1.016 1.089 71.8
C7–H25 0.996 1.088 87.3
C7–H26 1.230 1.093 -67.6
C8–H27 1.148 1.092 -36.3
C9–H28 1.226 1.092 -71.7
C12–H29 1.145 1.091 -33.4
C12–H30 0.940 1.092 177.3

CSc1ccc(SC)cc1

Energy above the relaxed shape: 78.0 kcal/mol

atom	x (Å)	y (Å)	z (Å)	Fx (kcal/mol/Å)	Fy (kcal/mol/Å)	Fz (kcal/mol/Å)
C1	1.017	3.749	0.305	-101.4	-155.3	-75.9
S2	0.057	2.781	1.668	20.3	40.4	-19.2
C3	-0.198	1.199	1.031	37.0	12.4	-46.0
C4	0.232	0.689	-0.171	73.5	151.0	-34.1
C5	0.117	-0.565	-0.586	47.4	-58.9	-135.7
C6	-0.527	-1.507	0.020	-113.2	-37.9	197.2
S7	-0.850	-3.216	-0.149	13.8	13.1	0.3
C8	-0.114	-3.362	-1.731	-13.8	-50.0	-76.6
C9	-1.134	-0.989	1.434	57.6	-34.7	-48.8
C10	-0.764	0.283	1.838	-100.8	-42.9	67.5
H11	1.102	4.666	0.598	22.4	120.4	43.5
H12	1.828	3.168	-0.024	39.2	-4.8	9.9
H13	0.379	3.699	-0.694	16.7	10.2	49.7
H14	0.886	1.450	-0.855	-41.0	-47.1	34.6
H15	0.518	-0.973	-1.583	-1.5	35.9	29.1
H16	0.933	-3.095	-1.865	6.3	-9.0	17.8
H17	-0.609	-2.586	-2.370	0.0	-25.8	1.9
H18	-0.266	-4.509	-2.200	5.7	75.1	29.7
H19	-1.524	-1.685	2.223	1.4	13.8	-29.5
H20	-1.346	0.613	2.752	30.6	-5.7	-15.2

Bond to hydrogen, length, relaxed length, force on H away from its neighbour:
C1–H11 0.966 1.087 129.4
C1–H12 1.050 1.089 29.8
C1–H13 1.186 1.088 -51.3
C4–H14 1.214 1.080 -71.1
C5–H15 1.149 1.080 -38.5
C8–H16 1.089 1.088 1.7
C8–H17 1.121 1.088 -19.0
C8–H18 1.248 1.088 -80.8
C9–H19 1.122 1.082 -29.8
C10–H20 1.133 1.083 -29.6

CC(C)[C@@H]1COC(=O)[C@H]1c1ccc(C#N)cc1

Energy above the relaxed shape: 10.7 kcal/mol

atom	x (Å)	y (Å)	z (Å)	Fx (kcal/mol/Å)	Fy (kcal/mol/Å)	Fz (kcal/mol/Å)
C1	0.486	1.699	-3.045	0.1	-0.4	-0.1
C2	0.902	0.881	-1.826	0.8	0.4	-0.2
C3	0.628	-0.597	-2.067	-0.2	-0.5	-0.2
C4	0.200	1.399	-0.574	-0.8	2.0	0.9
C5	0.486	2.875	-0.298	0.6	-2.6	-3.5
O6	0.298	3.068	1.110	-0.1	-11.7	16.8
C7	0.393	1.888	1.763	-11.5	-1.6	131.0
O8	0.290	1.786	3.068	12.1	13.1	-155.4
C9	0.629	0.764	0.754	-0.1	1.1	8.3
C10	-0.049	-0.509	1.171	-0.3	-1.9	0.6
C11	-1.439	-0.576	1.259	-0.5	-0.3	-0.1
C12	-2.072	-1.748	1.642	0.3	0.3	0.0
C13	-1.308	-2.875	1.952	-0.3	-0.2	-0.2
C14	-1.956	-4.095	2.340	0.0	0.3	-0.1
N15	-2.479	-5.081	2.649	-0.1	-0.2	0.0
C16	0.083	-2.817	1.884	0.3	0.3	0.0
C17	0.701	-1.637	1.497	-0.3	0.5	-0.2
H18	-0.591	1.615	-3.208	-0.1	0.0	-0.1
H19	0.729	2.755	-2.938	0.1	0.1	0.0
H20	0.987	1.332	-3.941	-0.2	0.1	0.4
H21	1.980	1.016	-1.672	-0.2	-0.1	0.1
H22	1.118	-0.929	-2.982	-0.1	0.2	0.3
H23	0.983	-1.220	-1.249	0.0	-0.1	-0.1
H24	-0.444	-0.775	-2.179	0.2	0.1	0.1
H25	-0.880	1.266	-0.694	0.2	0.0	0.1
H26	1.520	3.127	-0.548	0.0	0.3	0.7
H27	-0.182	3.558	-0.813	-0.3	0.4	0.7
H28	1.713	0.603	0.734	0.0	0.1	0.3
H29	-2.038	0.297	1.037	-0.2	0.3	0.1
H30	-3.149	-1.796	1.710	0.2	0.1	0.0
H31	0.669	-3.690	2.132	0.1	0.0	0.0
H32	1.781	-1.591	1.450	0.4	-0.1	-0.1

Bond to hydrogen, length, relaxed length, force on H away from its neighbour:
C1–H18 1.092 1.092 0.1
C1–H19 1.089 1.089 0.1
C1–H20 1.090 1.090 -0.5
C2–H21 1.097 1.097 -0.2
C3–H22 1.090 1.090 -0.4
C3–H23 1.088 1.088 0.0
C3–H24 1.092 1.092 -0.2
C4–H25 1.095 1.095 -0.2
C5–H26 1.093 1.093 -0.1
C5–H27 1.085 1.085 0.1
C9–H28 1.096 1.096 0.0
C11–H29 1.082 1.082 0.3
C12–H30 1.080 1.080 -0.2
C16–H31 1.080 1.080 0.1
C17–H32 1.082 1.082 0.4

CC/C=C\CC1CC1

Energy above the relaxed shape: 8.5 kcal/mol

atom	x (Å)	y (Å)	z (Å)	Fx (kcal/mol/Å)	Fy (kcal/mol/Å)	Fz (kcal/mol/Å)
C1	-2.053	1.846	0.590	-39.0	47.0	-43.7
C2	-1.442	1.392	-0.714	1.2	-15.0	-32.6
C3	0.031	1.717	-0.866	-53.9	-12.3	17.7
C4	1.035	0.885	-0.944	7.0	-56.9	-9.1
C5	0.947	-0.670	-1.021	17.6	39.8	4.9
C6	1.479	-1.279	0.251	1.9	11.9	4.0
C7	0.517	-1.453	1.411	39.2	-14.7	-3.3
C8	1.060	-2.650	0.608	-26.6	2.0	6.3
H9	-1.606	1.376	1.367	31.3	-34.4	57.3
H10	-1.936	2.934	0.754	0.2	-10.4	-4.4
H11	-3.137	1.642	0.630	10.6	0.4	-2.3
H12	-1.595	0.309	-0.837	0.3	7.1	3.2
H13	-1.971	1.840	-1.582	3.6	-1.4	12.0
H14	0.188	2.739	-0.764	15.9	41.5	-0.7
H15	2.022	1.283	-0.983	15.7	4.3	-0.1
H16	-0.066	-1.005	-1.178	-6.6	-1.6	-4.0
H17	1.570	-0.970	-1.870	-4.2	-4.2	1.1
H18	2.490	-0.963	0.512	-5.3	-5.0	-1.0
H19	0.908	-1.342	2.417	-2.6	2.2	-4.8
H20	-0.482	-1.145	1.262	-20.2	3.3	-3.4
H21	0.302	-3.118	-0.023	10.9	-0.1	1.1
H22	1.740	-3.312	1.107	3.1	-3.8	1.8

Bond to hydrogen, length, relaxed length, force on H away from its neighbour:
C1–H9 1.012 1.089 73.8
C1–H10 1.106 1.090 -10.9
C1–H11 1.104 1.090 -10.6
C2–H12 1.101 1.089 -7.4
C2–H13 1.111 1.092 -11.7
C3–H14 1.039 1.085 43.2
C4–H15 1.065 1.085 16.2
C5–H16 1.078 1.090 7.3
C5–H17 1.095 1.093 -2.1
C6–H18 1.091 1.082 -6.6
C7–H19 1.085 1.079 -5.2
C7–H20 1.056 1.082 20.6
C8–H21 1.092 1.081 -8.2
C8–H22 1.072 1.079 5.1

C[S@@](=O)[C@H]1[C@@H]2CCC[C@@H]21

Energy above the relaxed shape: 26.3 kcal/mol

atom	x (Å)	y (Å)	z (Å)	Fx (kcal/mol/Å)	Fy (kcal/mol/Å)	Fz (kcal/mol/Å)
C1	-0.431	-3.089	0.392	-90.6	102.3	1.2
S2	1.035	-2.249	0.041	35.3	20.4	36.0
O3	1.238	-2.314	-1.390	6.6	-9.2	-47.8
C4	0.513	-0.578	0.351	0.7	13.8	-12.5
C5	1.126	0.574	-0.484	-3.8	-32.2	11.1
C6	1.125	1.975	0.092	-77.2	-14.6	-27.2
C7	-0.409	2.148	0.620	23.7	-10.3	6.4
C8	-1.210	1.288	-0.388	-6.0	-22.3	78.7
C9	-0.293	0.105	-0.657	-34.9	3.7	-104.1
H10	-0.788	-2.915	1.425	10.2	-2.6	-9.0
H11	-1.268	-2.657	-0.312	34.9	-18.6	26.8
H12	-0.331	-4.061	0.200	13.8	-88.7	-16.1
H13	0.274	-0.375	1.341	-4.0	3.9	42.7
H14	1.858	0.208	-1.185	3.7	7.1	-3.7
H15	1.759	2.127	0.878	44.5	10.3	42.2
H16	1.328	2.643	-0.743	-0.4	6.4	4.9
H17	-0.756	3.186	0.677	6.2	-4.6	-4.8
H18	-0.527	1.743	1.677	9.0	8.0	-30.1
H19	-1.442	1.906	-1.222	-4.4	-1.7	-23.9
H20	-2.128	0.919	0.139	8.5	12.6	-18.3
H21	-0.611	-0.447	-1.643	24.3	16.5	47.7

Bond to hydrogen, length, relaxed length, force on H away from its neighbour:
C1–H10 1.107 1.088 -12.1
C1–H11 1.176 1.088 -47.7
C1–H12 0.996 1.088 91.1
C4–H13 1.038 1.083 42.4
C5–H14 1.078 1.081 2.5
C6–H15 1.021 1.089 61.6
C6–H16 1.088 1.092 0.1
C7–H17 1.096 1.089 -6.6
C7–H18 1.138 1.090 -31.7
C8–H19 1.064 1.091 18.7
C8–H20 1.121 1.090 -19.7
C9–H21 1.174 1.081 -54.4

CC#CCC(=O)/N=C\NC(C)=O

Energy above the relaxed shape: 14.0 kcal/mol

atom	x (Å)	y (Å)	z (Å)	Fx (kcal/mol/Å)	Fy (kcal/mol/Å)	Fz (kcal/mol/Å)
C1	-4.792	-1.489	-0.368	37.3	-25.0	-9.1
C2	-3.702	-0.750	0.285	-95.5	-59.3	-51.1
C3	-2.842	-0.190	0.828	92.1	57.6	51.6
C4	-1.731	0.532	1.448	-30.7	24.9	31.0
C5	-0.426	0.407	0.776	45.3	-21.9	-63.3
O6	-0.236	-0.249	-0.291	-17.7	31.2	58.9
N7	0.575	1.152	1.438	-23.7	-5.4	17.0
C8	1.787	1.128	1.033	15.3	-5.5	-42.3
N9	2.221	0.477	-0.109	88.4	53.9	50.3
C10	3.631	0.597	-0.516	-74.3	-30.6	-7.2
C11	3.916	-0.180	-1.759	-21.2	-27.9	-7.4
O12	4.392	1.224	0.130	29.9	22.0	18.2
H13	-5.644	-0.907	-0.546	-24.6	24.8	-6.7
H14	-4.420	-1.880	-1.341	-8.1	4.9	14.4
H15	-5.125	-2.336	0.228	5.0	-1.1	1.7
H16	-1.596	0.237	2.524	-1.6	4.3	-21.5
H17	-1.977	1.649	1.516	9.3	-32.5	-3.4
H18	2.563	1.728	1.519	-7.9	-8.0	-0.5
H19	1.564	-0.028	-0.587	-44.2	-35.9	-36.5
H20	4.964	-0.127	-1.987	6.8	0.6	-4.5
H21	3.600	-1.257	-1.625	11.0	25.2	1.9
H22	3.290	0.159	-2.602	9.1	3.6	8.5

Bond to hydrogen, length, relaxed length, force on H away from its neighbour:
C1–H13 1.047 1.089 34.9
C1–H14 1.113 1.088 -17.0
C1–H15 1.088 1.088 0.3
C4–H16 1.124 1.091 -21.9
C4–H17 1.146 1.092 -33.9
C8–H18 1.095 1.082 -10.2
N9–H19 0.957 1.014 67.5
C11–H20 1.074 1.084 7.6
C11–H21 1.130 1.090 -26.9
C11–H22 1.103 1.090 -10.6

COc1ccc(-c2ccc(C(F)(F)F)s2)cc1

Energy above the relaxed shape: 9.6 kcal/mol

atom	x (Å)	y (Å)	z (Å)	Fx (kcal/mol/Å)	Fy (kcal/mol/Å)	Fz (kcal/mol/Å)
C1	-3.972	-1.550	-2.793	-0.3	-0.4	-0.4
O2	-2.625	-1.983	-2.788	0.3	0.4	0.0
C3	-1.783	-1.361	-1.925	-0.3	0.0	0.2
C4	-0.459	-1.808	-1.939	-0.4	-0.3	-0.5
C5	0.474	-1.241	-1.094	0.5	0.1	0.0
C6	0.120	-0.207	-0.218	-0.9	0.7	1.1
C7	1.128	0.396	0.658	-12.3	-4.2	-4.3
C8	2.477	0.518	0.443	-37.9	-22.1	-30.3
C9	3.049	1.137	1.508	170.2	27.3	-6.1
C10	2.307	1.509	2.521	-52.2	11.1	40.7
C11	2.664	2.222	3.775	5.0	0.2	-0.6
F12	2.260	1.559	4.867	-0.2	0.0	-1.7
F13	2.107	3.439	3.844	0.0	-1.3	-0.8
F14	3.987	2.384	3.871	-1.3	-0.2	-0.2
S15	0.686	1.057	2.187	-13.8	-1.8	1.2
C16	-1.203	0.227	-0.215	-1.0	0.2	0.0
C17	-2.157	-0.341	-1.055	0.0	0.2	-0.1
H18	-4.439	-1.709	-1.821	-0.1	0.1	0.2
H19	-4.047	-0.496	-3.065	0.1	-0.1	0.0
H20	-4.476	-2.153	-3.540	0.2	0.2	0.2
H21	-0.191	-2.609	-2.613	0.1	0.1	0.1
H22	1.489	-1.614	-1.098	0.2	-0.1	0.0
H23	2.960	0.182	-0.463	2.4	2.0	3.1
H24	4.213	1.361	1.535	-58.7	-11.3	-1.4
H25	-1.500	1.036	0.441	0.3	-0.3	-0.3
H26	-3.171	0.027	-1.025	0.3	-0.2	0.0

Bond to hydrogen, length, relaxed length, force on H away from its neighbour:
C1–H18 1.090 1.090 0.2
C1–H19 1.091 1.091 -0.1
C1–H20 1.084 1.084 -0.3
C4–H21 1.081 1.081 -0.1
C5–H22 1.081 1.081 0.2
C8–H23 1.080 1.080 -2.1
C9–H24 1.186 1.079 -59.8
C16–H25 1.083 1.083 -0.5
C17–H26 1.079 1.079 -0.4